**Computed vibrations of C=C(C)[C@H]1CC[C@H](C(C)C)CC1, C12H22 (gas phase, harmonic)**

Harmonic vibrations (cm^-1): 25, 49, 57, 133, 182, 184, 197, 224, 228, 264, 269, 315, 373, 397, 405, 455, 462, 490, 504, 545, 565, 732, 782, 800, 840, 873, 910, 912, 914, 928, 961, 969, 988, 990, 1018, 1042, 1064, 1065, 1082, 1103, 1115, 1128, 1184, 1190, 1200, 1249, 1253, 1279, 1309, 1321, 1324, 1333, 1341, 1355, 1373, 1378, 1380, 1392, 1405, 1408, 1418, 1422, 1456, 1484, 1488, 1494, 1494, 1495, 1503, 1506, 1506, 1511, 1525, 1697, 2969, 3000, 3003, 3005, 3010, 3019, 3024, 3027, 3030, 3036, 3069, 3074, 3085, 3088, 3096, 3097, 3102, 3124, 3126, 3126, 3138, 3226
Zero-point energy: 198.3 kcal/mol
Entropy at 298.15 K (vibrations below 60 cm^-1 counted as 60): 476.6 J/(mol K)
Rotational constants (GHz): 2.223, 0.427, 0.399